# Interaction energies, computed (gas phase, molecules kept rigid in the shapes that they have in contact, zero with the same shapes far apart, ±0.004 eV)

## fluoromethane, CF and toluene, Cc1ccccc1, C···C

distance (Å)	energy (eV)
3.16	-0.056
3.36	-0.122
3.56	-0.136
3.76	-0.128
3.96	-0.111
4.26	-0.085
4.56	-0.062
5.06	-0.037
5.56	-0.022
6.56	-0.008
7.56	-0.004
9.56	-0.001

## C=COC[SiH3] and dimethyl ether, COC, Si···O

distance (Å)	energy (eV)
2.73	-0.115
2.93	-0.193
3.13	-0.211
3.33	-0.200
3.53	-0.177
3.83	-0.138
4.13	-0.104
4.63	-0.064
5.13	-0.039
6.13	-0.016
7.13	-0.008
9.13	-0.002

## COC[S@@](C)=O and methylamine, CN, S···N

distance (Å)	energy (eV)
3.22	-0.152
3.42	-0.263
3.62	-0.288
3.82	-0.274
4.02	-0.243
4.32	-0.192
4.62	-0.147
5.12	-0.094
5.62	-0.060
6.62	-0.028
7.62	-0.015
9.62	-0.005

## hydrogen chloride, Cl and indole, c1ccc2[nH]ccc2c1, Cl···C

distance (Å)	energy (eV)
3.33	-0.121
3.53	-0.193
3.73	-0.209
3.93	-0.200
4.13	-0.179
4.43	-0.144
4.73	-0.113
5.23	-0.076
5.73	-0.051
6.73	-0.025
7.73	-0.014
9.73	-0.005

## COC/N=C/Cl and hydrogen bromide, Br, O···Br

distance (Å)	energy (eV)
2.87	-0.081
3.07	-0.212
3.27	-0.242
3.47	-0.226
3.67	-0.193
3.97	-0.141
4.27	-0.098
4.77	-0.052
5.27	-0.027
6.27	-0.008
7.27	-0.003
9.27	0.000

## NCOC(=O)O and benzene, c1ccccc1, H···C

distance (Å)	energy (eV)
1.98	-0.118
2.18	-0.201
2.38	-0.220
2.58	-0.209
2.78	-0.186
3.08	-0.148
3.38	-0.114
3.88	-0.072
4.38	-0.046
5.38	-0.019
6.38	-0.008
8.38	-0.002